Bond strengths (computed, isolated molecules, 298.15 K, some bonds left out, from a machine-learned potential, ±2 kJ/mol)

COC(=O)CC(CO)c1cccs1

{"bond": "C-O", "radicals_formed": "[CH3] + [O]C(=O)CC(CO)c1cccs1", "bond_dissociation_enthalpy_kj_per_mol": 369}
{"bond": "C-O", "radicals_formed": "C[O] + O=[C]CC(CO)c1cccs1", "bond_dissociation_enthalpy_kj_per_mol": 422}
{"bond": "C-C", "radicals_formed": "CO[C]=O + [CH2]C(CO)c1cccs1", "bond_dissociation_enthalpy_kj_per_mol": 392}
{"bond": "C-C", "radicals_formed": "[CH2]C(=O)OC + OC[CH]c1cccs1", "bond_dissociation_enthalpy_kj_per_mol": 303}
{"bond": "C-C", "radicals_formed": "COC(=O)C[CH]c1cccs1 + [CH2]O", "bond_dissociation_enthalpy_kj_per_mol": 303}
{"bond": "C-O", "radicals_formed": "[CH2]C(CC(=O)OC)c1cccs1 + [OH]", "bond_dissociation_enthalpy_kj_per_mol": 399}
{"bond": "C-C", "radicals_formed": "COC(=O)C[CH]CO + [c]1cccs1", "bond_dissociation_enthalpy_kj_per_mol": 447}
{"bond": "C-H", "radicals_formed": "[CH2]OC(=O)CC(CO)c1cccs1 + [H]", "bond_dissociation_enthalpy_kj_per_mol": 417}
{"bond": "C-H", "radicals_formed": "COC(=O)[CH]C(CO)c1cccs1 + [H]", "bond_dissociation_enthalpy_kj_per_mol": 399}
{"bond": "C-H", "radicals_formed": "COC(=O)C[C](CO)c1cccs1 + [H]", "bond_dissociation_enthalpy_kj_per_mol": 349}
{"bond": "C-H", "radicals_formed": "COC(=O)CC([CH]O)c1cccs1 + [H]", "bond_dissociation_enthalpy_kj_per_mol": 393}
{"bond": "O-H", "radicals_formed": "COC(=O)CC(C[O])c1cccs1 + [H]", "bond_dissociation_enthalpy_kj_per_mol": 440}
{"bond": "C-H", "radicals_formed": "COC(=O)CC(CO)c1[c]ccs1 + [H]", "bond_dissociation_enthalpy_kj_per_mol": 483}
{"bond": "C-H", "radicals_formed": "COC(=O)CC(CO)c1c[c]cs1 + [H]", "bond_dissociation_enthalpy_kj_per_mol": 483}
{"bond": "C-H", "radicals_formed": "COC(=O)CC(CO)c1cc[c]s1 + [H]", "bond_dissociation_enthalpy_kj_per_mol": 492}

COC(CO)CCC#N

{"bond": "C-O", "radicals_formed": "[CH3] + N#CCCC([O])CO", "bond_dissociation_enthalpy_kj_per_mol": 348}
{"bond": "C-O", "radicals_formed": "C[O] + N#CCC[CH]CO", "bond_dissociation_enthalpy_kj_per_mol": 366}
{"bond": "C-C", "radicals_formed": "CO[CH]CCC#N + [CH2]O", "bond_dissociation_enthalpy_kj_per_mol": 346}
{"bond": "C-O", "radicals_formed": "[CH2]C(CCC#N)OC + [OH]", "bond_dissociation_enthalpy_kj_per_mol": 393}
{"bond": "C-C", "radicals_formed": "CO[CH]CO + [CH2]CC#N", "bond_dissociation_enthalpy_kj_per_mol": 365}
{"bond": "C-C", "radicals_formed": "[CH2]C(CO)OC + [CH2]C#N", "bond_dissociation_enthalpy_kj_per_mol": 345}
{"bond": "C-C", "radicals_formed": "[CH2]CC(CO)OC + [C]#N", "bond_dissociation_enthalpy_kj_per_mol": 504}
{"bond": "C-H", "radicals_formed": "[CH2]OC(CO)CCC#N + [H]", "bond_dissociation_enthalpy_kj_per_mol": 401}
{"bond": "C-H", "radicals_formed": "CO[C](CO)CCC#N + [H]", "bond_dissociation_enthalpy_kj_per_mol": 397}
{"bond": "C-H", "radicals_formed": "COC([CH]O)CCC#N + [H]", "bond_dissociation_enthalpy_kj_per_mol": 393}
{"bond": "O-H", "radicals_formed": "COC(C[O])CCC#N + [H]", "bond_dissociation_enthalpy_kj_per_mol": 439}
{"bond": "C-H", "radicals_formed": "COC([CH]CC#N)CO + [H]", "bond_dissociation_enthalpy_kj_per_mol": 417}
{"bond": "C-H", "radicals_formed": "COC(CO)C[CH]C#N + [H]", "bond_dissociation_enthalpy_kj_per_mol": 388}

COC(CO)CO

{"bond": "C-O", "radicals_formed": "[CH3] + [O]C(CO)CO", "bond_dissociation_enthalpy_kj_per_mol": 351}
{"bond": "C-O", "radicals_formed": "C[O] + OC[CH]CO", "bond_dissociation_enthalpy_kj_per_mol": 369}
{"bond": "C-C", "radicals_formed": "CO[CH]CO + [CH2]O", "bond_dissociation_enthalpy_kj_per_mol": 352}
{"bond": "C-O", "radicals_formed": "[CH2]C(CO)OC + [OH]", "bond_dissociation_enthalpy_kj_per_mol": 395}
{"bond": "C-H", "radicals_formed": "[CH2]OC(CO)CO + [H]", "bond_dissociation_enthalpy_kj_per_mol": 406}
{"bond": "C-H", "radicals_formed": "CO[C](CO)CO + [H]", "bond_dissociation_enthalpy_kj_per_mol": 395}
{"bond": "C-H", "radicals_formed": "COC([CH]O)CO + [H]", "bond_dissociation_enthalpy_kj_per_mol": 387}
{"bond": "O-H", "radicals_formed": "COC(C[O])CO + [H]", "bond_dissociation_enthalpy_kj_per_mol": 443}

COC(CO)COC(F)(F)F

{"bond": "C-O", "radicals_formed": "[CH3] + [O]C(CO)COC(F)(F)F", "bond_dissociation_enthalpy_kj_per_mol": 354}
{"bond": "C-O", "radicals_formed": "C[O] + OC[CH]COC(F)(F)F", "bond_dissociation_enthalpy_kj_per_mol": 366}
{"bond": "C-C", "radicals_formed": "CO[CH]COC(F)(F)F + [CH2]O", "bond_dissociation_enthalpy_kj_per_mol": 347}
{"bond": "C-O", "radicals_formed": "[CH2]C(COC(F)(F)F)OC + [OH]", "bond_dissociation_enthalpy_kj_per_mol": 400}
{"bond": "C-C", "radicals_formed": "CO[CH]CO + [CH2]OC(F)(F)F", "bond_dissociation_enthalpy_kj_per_mol": 362}
{"bond": "C-O", "radicals_formed": "[CH2]C(CO)OC + [O]C(F)(F)F", "bond_dissociation_enthalpy_kj_per_mol": 407}
{"bond": "C-O", "radicals_formed": "COC(C[O])CO + F[C](F)F", "bond_dissociation_enthalpy_kj_per_mol": 435}
{"bond": "C-F", "radicals_formed": "COC(CO)CO[C](F)F + [F]", "bond_dissociation_enthalpy_kj_per_mol": 536}
{"bond": "C-H", "radicals_formed": "[CH2]OC(CO)COC(F)(F)F + [H]", "bond_dissociation_enthalpy_kj_per_mol": 405}
{"bond": "C-H", "radicals_formed": "CO[C](CO)COC(F)(F)F + [H]", "bond_dissociation_enthalpy_kj_per_mol": 400}
{"bond": "C-H", "radicals_formed": "COC([CH]O)COC(F)(F)F + [H]", "bond_dissociation_enthalpy_kj_per_mol": 406}
{"bond": "O-H", "radicals_formed": "COC(C[O])COC(F)(F)F + [H]", "bond_dissociation_enthalpy_kj_per_mol": 448}
{"bond": "C-H", "radicals_formed": "COC([CH]OC(F)(F)F)CO + [H]", "bond_dissociation_enthalpy_kj_per_mol": 413}

COC(CO)CSC

{"bond": "C-O", "radicals_formed": "[CH3] + CSCC([O])CO", "bond_dissociation_enthalpy_kj_per_mol": 349}
{"bond": "C-O", "radicals_formed": "C[O] + CSC[CH]CO", "bond_dissociation_enthalpy_kj_per_mol": 353}
{"bond": "C-C", "radicals_formed": "CO[CH]CSC + [CH2]O", "bond_dissociation_enthalpy_kj_per_mol": 343}
{"bond": "C-O", "radicals_formed": "[CH2]C(CSC)OC + [OH]", "bond_dissociation_enthalpy_kj_per_mol": 401}
{"bond": "C-C", "radicals_formed": "CO[CH]CO + [CH2]SC", "bond_dissociation_enthalpy_kj_per_mol": 327}
{"bond": "C-S", "radicals_formed": "[CH2]C(CO)OC + C[S]", "bond_dissociation_enthalpy_kj_per_mol": 301}
{"bond": "C-S", "radicals_formed": "COC(CO)C[S] + [CH3]", "bond_dissociation_enthalpy_kj_per_mol": 306}
{"bond": "C-H", "radicals_formed": "[CH2]OC(CO)CSC + [H]", "bond_dissociation_enthalpy_kj_per_mol": 401}
{"bond": "C-H", "radicals_formed": "CO[C](CO)CSC + [H]", "bond_dissociation_enthalpy_kj_per_mol": 399}
{"bond": "C-H", "radicals_formed": "COC([CH]O)CSC + [H]", "bond_dissociation_enthalpy_kj_per_mol": 395}
{"bond": "O-H", "radicals_formed": "COC(C[O])CSC + [H]", "bond_dissociation_enthalpy_kj_per_mol": 438}
{"bond": "C-H", "radicals_formed": "COC([CH]SC)CO + [H]", "bond_dissociation_enthalpy_kj_per_mol": 380}
{"bond": "C-H", "radicals_formed": "[CH2]SCC(CO)OC + [H]", "bond_dissociation_enthalpy_kj_per_mol": 390}

COCC(Br)CO

{"bond": "C-O", "radicals_formed": "[CH3] + [O]CC(Br)CO", "bond_dissociation_enthalpy_kj_per_mol": 351}
{"bond": "C-O", "radicals_formed": "C[O] + [CH2]C(Br)CO", "bond_dissociation_enthalpy_kj_per_mol": 349}
{"bond": "C-C", "radicals_formed": "[CH2]OC + OC[CH]Br", "bond_dissociation_enthalpy_kj_per_mol": 367}
{"bond": "C-Br", "radicals_formed": "COC[CH]CO + [Br]", "bond_dissociation_enthalpy_kj_per_mol": 302}
{"bond": "C-C", "radicals_formed": "COC[CH]Br + [CH2]O", "bond_dissociation_enthalpy_kj_per_mol": 371}
{"bond": "C-O", "radicals_formed": "[CH2]C(Br)COC + [OH]", "bond_dissociation_enthalpy_kj_per_mol": 393}
{"bond": "C-H", "radicals_formed": "[CH2]OCC(Br)CO + [H]", "bond_dissociation_enthalpy_kj_per_mol": 410}
{"bond": "C-H", "radicals_formed": "CO[CH]C(Br)CO + [H]", "bond_dissociation_enthalpy_kj_per_mol": 381}
{"bond": "C-H", "radicals_formed": "COC[C](Br)CO + [H]", "bond_dissociation_enthalpy_kj_per_mol": 414}
{"bond": "O-H", "radicals_formed": "COCC(Br)C[O] + [H]", "bond_dissociation_enthalpy_kj_per_mol": 447}